# Computed conformers (isolated molecules, atoms numbered as in the SMILES, hydrogens last, ±0.4 kJ/mol)

## CC(C)(CNC(=O)c1cnnn1[Si](C)(C)C)c1cnnc(Br)n1

conformer,shape,relative energy (kJ/mol)
1,C1-C2-C4-N5 -177°; C2-C4-N5-C6 89°; C4-N5-C6-O7 13°; N5-C6-C8-C9 11°; N11-N12-Si13-C14 112°,0.0
2,C1-C2-C4-N5 178°; C2-C4-N5-C6 -100°; C4-N5-C6-O7 0°; N5-C6-C8-C9 11°; N11-N12-Si13-C14 112°,0.6
3,C1-C2-C4-N5 -168°; C2-C4-N5-C6 102°; C4-N5-C6-O7 10°; N5-C6-C8-C9 8°; N11-N12-Si13-C14 -122°; hydrogen bond N5-H···N23 2.19 Å,3.7
4,C1-C2-C4-N5 58°; C2-C4-N5-C6 98°; C4-N5-C6-O7 -1°; N5-C6-C8-C9 -16°; N11-N12-Si13-C14 8°,4.7

## CC(C)(CNC(=O)c1nc(O)ns1)CC(F)F

conformer,shape,relative energy (kJ/mol)
1,C1-C2-C4-N5 -178°; C2-C4-N5-C6 -101°; C4-N5-C6-O7 2°; N5-C6-C8-N9 -1°; N9-C10-O11-H27 180°,0.0
2,C1-C2-C4-N5 65°; C2-C4-N5-C6 -102°; C4-N5-C6-O7 1°; N5-C6-C8-N9 -1°; N9-C10-O11-H27 0°,0.5
3,C1-C2-C4-N5 -60°; C2-C4-N5-C6 101°; C4-N5-C6-O7 -1°; N5-C6-C8-N9 1°; N9-C10-O11-H27 180°,3.1
4,C1-C2-C4-N5 -180°; C2-C4-N5-C6 101°; C4-N5-C6-O7 -1°; N5-C6-C8-N9 -1°; N9-C10-O11-H27 180°,4.7
5,C1-C2-C4-N5 -47°; C2-C4-N5-C6 97°; C4-N5-C6-O7 0°; N5-C6-C8-N9 -2°; N9-C10-O11-H27 -180°,6.0

## CC(C)(CNC(=O)c1nncc2c1CCSC2)c1cccnn1

conformer,shape,relative energy (kJ/mol)
1,C1-C2-C4-N5 -176°; C2-C4-N5-C6 101°; C4-N5-C6-O7 5°; N5-C6-C8-N9 23°; C1-C2-C18-C19 63°,0.0
2,C1-C2-C4-N5 177°; C2-C4-N5-C6 127°; C4-N5-C6-O7 -6°; N5-C6-C8-N9 -9°; C1-C2-C18-C19 104°,3.7
3,C1-C2-C4-N5 179°; C2-C4-N5-C6 125°; C4-N5-C6-O7 -4°; N5-C6-C8-N9 -7°; C1-C2-C18-C19 101°,3.7
4,C1-C2-C4-N5 -65°; C2-C4-N5-C6 99°; C4-N5-C6-O7 4°; N5-C6-C8-N9 16°; C1-C2-C18-C19 -4°,5.9
5,C1-C2-C4-N5 60°; C2-C4-N5-C6 -100°; C4-N5-C6-O7 0°; N5-C6-C8-N9 -12°; C1-C2-C18-C19 1°,9.8